# Reaction energies, computed (isolated molecules, 298.15 K, ±4 kJ/mol)

reaction,type,heat of reaction (kJ/mol),ΔG (kJ/mol)
CC(=O)Nc1c[nH]c2cc(C3CC3)ccc12 + O (water) ⇌ CC(=O)O (acetic acid) + Nc1c[nH]c2cc(C3CC3)ccc12,hydrolysis of the C(=O)-N bond,23.5,15.8
CC(=O)Nc1c[nH]c2cc(C3CC3)ccc12 + ClCl (chlorine) ⇌ O=C(CCl)Nc1c[nH]c2cc(C3CC3)ccc12 + Cl (hydrogen chloride),chlorination of a saturated carbon,-113.6,-108.2
CC(=O)Nc1c[nH]c2cc(C3CC3)ccc12 + [H][H] (hydrogen) ⇌ CC(=O)Nc1c[nH]c2cc(C(C)C)ccc12,opening of the three-membered ring with hydrogen,-153.7,-120.7
CC(=O)Nc1c[nH]c2cc(C3CC3)ccc12 + O[N+](=O)[O-] (nitric acid) ⇌ CC(=O)Nc1c[nH]c2cc(C3CC3)cc([N+](=O)[O-])c12 + O (water),nitration of the aromatic ring with nitric acid,-135.5,-126.4
CC(=O)Nc1c[nH]c2cc(C3CC3)ccc12 + [H][H] (hydrogen) ⇌ CCCc1ccc2c(NC(C)=O)c[nH]c2c1,opening of the three-membered ring with hydrogen,-150.2,-117.5
CC(=O)Nc1c[nH]c2cc(C3CC3)ccc12 + ClCl (chlorine) ⇌ CC(=O)Nc1c[nH]c2c(Cl)c(C3CC3)ccc12 + Cl (hydrogen chloride),chlorination of the aromatic ring,-125.8,-123.6
CC(=O)Nc1c[nH]c2cc(C3CC3)ccc12 + ClCl (chlorine) ⇌ CC(=O)Nc1c[nH]c2cc(C3CC3)cc(Cl)c12 + Cl (hydrogen chloride),chlorination of the aromatic ring,-131.1,-127.3
CC(=O)Nc1c[nH]c2cc(C3CC3)ccc12 + ClCl (chlorine) ⇌ CC(=O)Nc1c[nH]c2cc(C3(Cl)CC3)ccc12 + Cl (hydrogen chloride),chlorination of a saturated carbon,-121.2,-117.9